# Computed isomers (isolated molecules, 298.15 K)

## C11H13FN2O5S2 (±0.3 kcal/mol)

isomer: relative enthalpy (kcal/mol)
CS[C@]1(F)CCO[C@H](C(=O)[C@@H]2CS[C@H](C#N)O2)[C@H]1[N+](=O)[O-]: 1.8
CS[C@]1(F)CCO[C@H](C(=O)[C@@H]2CS[C@@H](C#N)O2)[C@H]1[N+](=O)[O-]: 0.9
CS[C@]1(F)CCO[C@H](C(=O)[C@H]2CS[C@H](C#N)O2)[C@H]1[N+](=O)[O-]: 0.8
CS[C@]1(F)CCO[C@H](C(=O)[C@H]2CS[C@H](C#N)O2)[C@@H]1[N+](=O)[O-]: 0.0

## C9H6ClN3O2 (±0.7 kcal/mol)

O=[N+]([O-])c1ccc(-c2cc(Cl)[nH]n2)cc1: 53.8
O=C(Nc1ccccc1)c1nnc(Cl)o1: 0.0

## C13H21BrN2 (±0.3 kcal/mol)

N[C@]12CCCN(/C=C/C3CCC3)[C@@H]1[C@H](Br)C2: 11.4
N[C@]12CCCN(/C=C/C3CCC3)[C@@H]1[C@@H](Br)C2: 7.5
N[C@]12CCCN(/C=C\C3CCC3)[C@H]1[C@@H](Br)C2: 3.8
N[C@]12CCCN(/C=C/C3CCC3)[C@H]1[C@@H](Br)C2: 0.0